**Calculated electron affinities of radicals (isolated molecules, 298.15 K, from a machine-learned potential, ±0.5 kcal/mol)**

{"radical": "[NH]Cc1c[nH]c(O)n1", "anion": "[NH-]Cc1c[nH]c(O)n1", "electron_affinity_kcal_per_mol": 18.4}
{"radical": "[CH2]C(=O)c1coc(O)c1", "anion": "[CH2-]C(=O)c1coc(O)c1", "electron_affinity_kcal_per_mol": 46.8}
{"radical": "NCc1c[nH]c([O])n1", "anion": "NCc1c[nH]c([O-])n1", "electron_affinity_kcal_per_mol": 49.0}
{"radical": "NCC1=C[N]C(O)=N1", "anion": "NCc1c[n-]c(O)n1", "electron_affinity_kcal_per_mol": 54.7}
{"radical": "CC(C)(C)C(O)[S]", "anion": "CC(C)(C)C(O)[S-]", "electron_affinity_kcal_per_mol": 58.1}
{"radical": "[NH]c1cnc(C=O)nc1", "anion": "[NH-]c1cnc(C=O)nc1", "electron_affinity_kcal_per_mol": 66.1}
{"radical": "N#CC=C[S]", "anion": "N#CC=C[S-]", "electron_affinity_kcal_per_mol": 71.7}
{"radical": "[C]#CC(C)(C)CBr", "anion": "[C-]#CC(C)(C)CBr", "electron_affinity_kcal_per_mol": 76.2}